Calculated electron affinities of radicals (isolated molecules, 298.15 K, ±0.018 eV):

radical: anion, electron affinity (eV)
[O]CCN1CC1: [O-]CCN1CC1, 1.973